**Acidities (calculated, gas phase, 298.15 K, from a machine-learned potential, ±0.7 kcal/mol)**

CN1CNC2(NC(=O)CC(CC(F)(F)F)n3cnnn3)CCCC12

| ion formed | atom | deprotonation enthalpy (kcal/mol) |
| --- | --- | --- |
| CN1CNC2([N-]C(=O)CC(CC(F)(F)F)n3cnnn3)CCCC12 | N | 336.4 |
| CN1CNC2(NC(=O)[CH-]C(CC(F)(F)F)n3cnnn3)CCCC12 | C | 343.2 |
| CN1C[N-]C2(NC(=O)CC(CC(F)(F)F)n3cnnn3)CCCC12 | N | 359.3 |

CN1CSC2(S(=O)(=O)c3cccc4c3CCN4)C(N)CCCOC12

| ion formed | atom | deprotonation enthalpy (kcal/mol) |
| --- | --- | --- |
| CN1CSC2(S(=O)(=O)c3cccc4c3CC[N-]4)C(N)CCCOC12 | N | 353.6 |
| CN1CSC2(S(=O)(=O)c3cccc4c3CCN4)C([NH-])CCCOC12 | N | 380.8 |

CN1CSCC(CO)(C(C)(C)C)C1

| ion formed | atom | deprotonation enthalpy (kcal/mol) |
| --- | --- | --- |
| CN1CSCC(C[O-])(C(C)(C)C)C1 | O | 369.9 |

CNC#CCP(C)NCS(=O)(=O)c1snnc1OCc1nnon1

| ion formed | atom | deprotonation enthalpy (kcal/mol) |
| --- | --- | --- |
| C[N-]C#CCP(C)NCS(=O)(=O)c1snnc1OCc1nnon1 | N | 339.5 |
| CNC#CCP(C)[N-]CS(=O)(=O)c1snnc1OCc1nnon1 | N | 344.1 |
| CNC#CCP(C)N[CH-]S(=O)(=O)c1snnc1OCc1nnon1 | C | 346.8 |

CNC#Cc1onnc1C#N

| ion formed | atom | deprotonation enthalpy (kcal/mol) |
| --- | --- | --- |
| C[N-]C#Cc1onnc1C#N | N | 323.5 |

CNC(=CC1CCCCC(CO)C1)c1ccccc1

| ion formed | atom | deprotonation enthalpy (kcal/mol) |
| --- | --- | --- |
| C[N-]C(=CC1CCCCC(CO)C1)c1ccccc1 | N | 363.2 |
| CNC(=CC1CCCCC(C[O-])C1)c1ccccc1 | O | 374.3 |

CNC(=NC1(Cl)CCCCC1)c1cc(F)nc(C(C)=O)n1

| ion formed | atom | deprotonation enthalpy (kcal/mol) |
| --- | --- | --- |
| [CH2-]C(=O)c1nc(F)cc(C(=NC2(Cl)CCCCC2)NC)n1 | C | 353.7 |